Geometry and vibrations (calculated, gas phase, Å, at the energy minimum)

NN[C@H]1CCCC[C@@H](S)C[C@H]1CCO, C10H22N2OS

36
C10H22N2OS
H 1.963 3.551 -0.721
C 0.984 -0.100 0.796
H -1.257 -2.313 -1.736
H -0.219 -2.410 -0.341
C 0.368 0.474 -0.488
H -0.576 0.955 -0.238
C 1.359 2.790 -0.219
H -2.753 -1.340 1.978
H 1.826 -0.475 -2.394
N 1.222 -1.208 -2.053
H 2.036 0.182 0.878
H 0.979 -1.190 0.756
H 0.347 -0.007 4.424
H -1.139 -1.973 1.825
H 0.797 -2.988 -2.818
H 0.186 -1.758 -3.698
H 0.799 1.883 -2.064
H -1.692 0.990 1.419
H 1.861 2.524 0.717
H -2.473 -0.361 -0.406
H 2.244 1.206 -1.305
H -0.580 -0.128 -2.298
C -2.042 -1.292 -0.025
C 1.233 1.572 -1.109
H 0.466 1.402 2.245
H -2.821 -2.046 -0.148
C -1.268 0.175 2.012
N 1.003 -2.065 -3.174
C -0.862 -1.728 -0.903
C 0.006 -0.617 -1.498
C 0.253 0.349 2.060
O 0.050 3.285 0.044
H -1.640 0.327 3.027
S 1.007 -0.603 3.425
C -1.794 -1.165 1.489
H 0.128 4.100 0.542

Vibrational wavenumbers, cm⁻¹: 49, 56, 83, 95, 140, 166, 176, 185, 197, 231, 235, 250, 283, 285, 312, 332, 351, 376, 410, 442, 477, 498, 517, 532, 649, 693, 738, 796, 821, 839, 871, 878, 901, 919, 929, 941, 978, 1001, 1012, 1040, 1066, 1085, 1096, 1110, 1120, 1134, 1145, 1161, 1184, 1192, 1206, 1224, 1247, 1261, 1264, 1283, 1298, 1301, 1313, 1332, 1342, 1351, 1369, 1374, 1386, 1390, 1398, 1407, 1410, 1425, 1454, 1483, 1492, 1492, 1494, 1506, 1521, 1524, 1533, 1680, 2698, 2891, 3008, 3018, 3020, 3027, 3028, 3032, 3048, 3051, 3063, 3064, 3068, 3070, 3071, 3077, 3095, 3101, 3414, 3549, 3568, 3859
Zero-point energy: 853 kJ/mol
Entropy at 298.15 K (vibrations below 60 cm^-1 counted as 60): 520.4 J/(mol K)
Rotational constants (GHz): 0.620, 0.463, 0.354

NN[C@H]1CCCC[C@H]1/N=C/c1ccncc1, C12H18N4

34
C12H18N4
C -0.646 0.594 -0.443
H -3.617 3.082 0.149
N 0.563 -0.163 -0.162
C -2.994 1.026 0.317
H 4.723 -2.480 1.233
H -0.296 0.034 1.958
H 0.419 2.324 -1.131
H -1.387 3.965 -0.568
C -0.343 2.089 -0.386
H -3.734 0.752 1.067
C 1.038 -0.876 -1.100
C 2.997 -1.673 0.248
N -2.093 -0.249 2.850
H -1.026 0.352 -1.447
C 2.257 -1.683 -0.934
H -1.987 0.215 3.741
H 2.685 -1.054 1.076
C -1.736 0.200 0.559
H -1.967 2.712 -1.651
H 2.166 -2.530 -2.913
H -1.816 -1.218 2.970
C 3.854 -3.249 -1.792
H 0.556 -0.926 -2.084
H -2.384 2.792 1.368
C -1.612 2.900 -0.632
H -3.403 0.757 -0.661
N 4.567 -3.251 -0.666
C 4.130 -2.467 0.328
C 2.703 -2.489 -1.974
H 4.219 -3.886 -2.588
H -1.970 -0.863 0.397
H 0.070 2.327 0.595
C -2.705 2.523 0.361
N -1.236 0.412 1.914

Vibrational wavenumbers, cm⁻¹: 24, 45, 58, 92, 103, 142, 175, 215, 230, 254, 270, 304, 331, 378, 384, 408, 422, 471, 511, 544, 606, 651, 673, 677, 751, 805, 820, 828, 843, 868, 890, 892, 900, 940, 966, 977, 989, 996, 1006, 1008, 1031, 1072, 1083, 1095, 1096, 1105, 1108, 1141, 1171, 1202, 1229, 1231, 1250, 1265, 1267, 1288, 1311, 1335, 1341, 1350, 1363, 1373, 1379, 1388, 1390, 1414, 1421, 1443, 1483, 1488, 1493, 1505, 1511, 1529, 1607, 1646, 1670, 1700, 2944, 2959, 3010, 3014, 3026, 3043, 3045, 3076, 3091, 3097, 3104, 3173, 3178, 3190, 3214, 3449, 3491, 3578
Zero-point energy: 777 kJ/mol
Entropy at 298.15 K (vibrations below 60 cm^-1 counted as 60): 507.0 J/(mol K)
Rotational constants (GHz): 1.212, 0.227, 0.208

NN[C@H]1CCCC[C@H]1/N=C\c1ccncc1, C12H18N4

34
C12H18N4
N 2.262 -0.940 1.531
H 3.025 1.471 2.184
H -0.407 -0.607 0.775
H -1.811 0.066 -3.332
H 0.905 2.658 -0.697
C 2.284 1.463 1.384
H 2.137 3.608 1.237
C 1.473 2.753 1.374
C -1.596 -2.133 -0.780
N -3.814 -2.103 -1.714
H 1.382 -2.518 0.620
H -0.179 3.632 0.287
C 0.281 0.191 0.500
H -1.025 1.605 1.418
C 0.230 -0.640 -1.722
H -0.925 -2.555 -0.045
N 1.496 -2.152 1.560
H 2.805 -0.901 0.675
C -2.093 -0.681 -2.602
C -0.495 1.510 0.466
H 2.824 1.375 0.438
H 0.723 -0.744 -2.689
C 1.398 0.235 1.551
H 0.982 2.885 2.343
C -2.914 -2.569 -0.844
C 0.415 2.717 0.277
H -4.129 -0.805 -3.275
H 0.915 0.266 2.532
N 0.896 -0.059 -0.806
H -3.265 -3.331 -0.160
H 2.037 -2.830 2.078
H -1.254 1.459 -0.317
C -3.392 -1.172 -2.573
C -1.167 -1.156 -1.676

Vibrational wavenumbers, cm⁻¹: 21, 42, 62, 97, 122, 131, 177, 194, 236, 247, 284, 297, 353, 380, 388, 438, 449, 483, 494, 546, 615, 640, 675, 690, 756, 780, 803, 814, 836, 862, 891, 894, 902, 918, 944, 970, 983, 986, 1005, 1008, 1015, 1058, 1084, 1090, 1092, 1107, 1109, 1153, 1170, 1204, 1222, 1243, 1246, 1256, 1275, 1285, 1307, 1327, 1329, 1354, 1362, 1374, 1380, 1389, 1395, 1405, 1423, 1442, 1484, 1489, 1496, 1506, 1525, 1528, 1597, 1641, 1668, 1688, 3018, 3023, 3029, 3036, 3038, 3071, 3078, 3085, 3086, 3091, 3093, 3173, 3176, 3191, 3197, 3456, 3481, 3569
Zero-point energy: 778 kJ/mol
Entropy at 298.15 K (vibrations below 60 cm^-1 counted as 60): 503.3 J/(mol K)
Rotational constants (GHz): 0.957, 0.328, 0.277

NN[C@H]1CCCC[C@@H]1O, C6H14N2O

23
C6H14N2O
H -0.098 1.254 -1.213
N 1.904 1.842 1.370
H -1.807 0.656 0.563
H -1.309 -0.313 1.943
H 0.343 -0.664 -2.702
H -1.960 -0.472 -1.770
C -1.157 -0.169 0.870
C -1.533 -1.431 0.104
H -0.932 -2.270 0.467
O 1.894 0.695 -1.174
C 0.287 0.246 0.615
H 1.971 2.830 1.567
H 0.833 -1.637 -1.327
C -1.287 -1.245 -1.388
N 0.513 1.500 1.335
H -1.519 -2.163 -1.929
H 2.394 1.338 2.103
C 0.537 0.420 -0.881
H 0.964 -0.547 0.972
H -2.577 -1.682 0.295
H 2.218 1.261 -0.459
H 0.160 1.390 2.281
C 0.158 -0.837 -1.642

Vibrational wavenumbers, cm⁻¹: 91, 155, 189, 258, 279, 330, 354, 363, 391, 439, 502, 524, 572, 678, 790, 829, 866, 881, 908, 943, 967, 1019, 1038, 1066, 1093, 1119, 1122, 1159, 1167, 1175, 1241, 1264, 1279, 1308, 1316, 1340, 1348, 1367, 1377, 1388, 1394, 1410, 1478, 1490, 1496, 1497, 1509, 1512, 1664, 2940, 2972, 3020, 3023, 3027, 3035, 3065, 3080, 3084, 3094, 3444, 3465, 3578, 3662
Zero-point energy: 553 kJ/mol
Entropy at 298.15 K (vibrations below 60 cm^-1 counted as 60): 379.5 J/(mol K)
Rotational constants (GHz): 2.618, 1.287, 0.921

NN[C@H]1CCCC[C@H]2CCC[C@@]21Cc1cnccn1, C15H24N4

43
C15H24N4
H -1.438 -1.096 1.387
H 0.342 1.698 -0.113
H 1.432 0.555 3.413
N 1.125 0.217 -4.236
C 1.364 0.272 -2.929
H -0.276 0.662 -5.689
H 2.324 -0.099 -2.592
H -0.612 -1.630 -2.372
C -1.438 1.764 1.908
H -3.038 0.628 1.016
H -2.748 -1.801 -0.379
C -0.599 1.059 2.971
C 0.447 -1.768 -0.479
H -1.895 1.668 -4.073
H 1.370 -1.795 -1.060
H 0.556 -1.356 2.166
C -0.956 1.251 -3.732
H -2.274 2.269 2.395
C -1.918 -1.170 -0.696
C 0.446 0.784 -2.004
H 2.513 -1.459 0.700
C -0.792 -1.985 -1.358
H -0.528 1.720 3.837
H -2.027 1.447 -0.147
H 3.463 -0.349 3.027
H 1.833 0.815 -0.408
C 0.750 0.782 -0.536
H 1.263 1.599 2.023
C -1.293 -0.449 0.514
C 0.237 -0.436 0.274
H 0.509 -2.569 0.264
H -1.102 0.154 3.322
C -1.999 0.877 0.784
N 2.412 -0.721 1.382
H 2.543 -1.694 3.150
H -0.824 2.561 1.480
H -2.320 -0.436 -1.393
C 0.825 0.731 2.522
C -0.054 0.702 -4.632
N -0.716 1.298 -2.420
H -1.035 -3.043 -1.434
N 3.145 -1.164 2.522
C 0.984 -0.492 1.625

Vibrational wavenumbers, cm⁻¹: 44, 64, 70, 101, 119, 136, 154, 166, 185, 201, 242, 249, 282, 296, 342, 350, 366, 382, 398, 412, 426, 475, 507, 527, 567, 598, 636, 642, 693, 712, 779, 785, 804, 829, 840, 853, 861, 881, 899, 908, 922, 943, 956, 961, 977, 990, 1014, 1036, 1038, 1047, 1050, 1069, 1080, 1095, 1111, 1119, 1131, 1143, 1154, 1164, 1193, 1200, 1214, 1234, 1241, 1250, 1269, 1271, 1278, 1281, 1299, 1310, 1317, 1330, 1340, 1343, 1348, 1356, 1363, 1379, 1384, 1391, 1398, 1405, 1414, 1434, 1489, 1493, 1493, 1497, 1498, 1505, 1510, 1517, 1522, 1527, 1578, 1622, 1681, 2889, 3000, 3020, 3022, 3023, 3028, 3031, 3055, 3058, 3062, 3065, 3069, 3075, 3075, 3083, 3093, 3112, 3122, 3168, 3174, 3194, 3418, 3544, 3573
Zero-point energy: 1010 kJ/mol
Entropy at 298.15 K (vibrations below 60 cm^-1 counted as 60): 543.6 J/(mol K)
Rotational constants (GHz): 0.603, 0.292, 0.250

NN[C@H]1CCCC[C@@H]2CCC[C@]21Cc1cnccn1, C15H24N4

43
C15H24N4
N 0.964 0.766 2.488
C 2.967 0.331 3.709
H -2.264 -1.653 -0.100
H -0.914 -0.838 1.428
N -0.001 3.355 0.515
H -0.636 -0.533 -2.372
C -2.947 0.939 -1.103
C 1.096 -0.458 1.961
H -4.105 -0.810 -1.544
H -3.188 0.899 -0.036
H -2.948 -0.386 -2.788
H -1.710 2.687 -1.120
C -1.583 1.615 -1.268
H 2.273 -2.263 1.907
H -1.071 1.197 0.735
H -2.307 -2.449 -1.654
C -0.547 1.192 -0.230
H 1.514 0.419 -1.862
C 0.073 -0.947 0.976
C -2.101 -1.491 -1.170
H 2.241 -2.261 -0.651
C -3.084 -0.456 -1.704
H 0.088 -3.098 -0.962
H 1.276 1.828 0.359
H 0.181 -2.702 -2.661
H 0.241 -2.014 0.832
C 1.902 1.148 3.358
C -0.650 -1.109 -1.442
H 2.269 0.095 -0.313
H 1.798 2.135 3.789
N 3.111 -0.892 3.195
C 1.493 -0.247 -0.999
H 0.600 4.137 0.297
H 3.716 0.663 4.415
H -3.708 1.575 -1.559
N 0.510 2.211 -0.181
C 0.305 -2.289 -1.661
C 1.716 -1.708 -1.430
C 2.174 -1.270 2.330
H 0.041 3.187 1.518
C 0.075 -0.224 -0.397
H 2.336 -1.765 -2.323
H -1.196 1.483 -2.281

Vibrational wavenumbers, cm⁻¹: 5, 46, 68, 79, 134, 149, 153, 186, 209, 230, 243, 253, 274, 300, 313, 351, 365, 396, 405, 420, 444, 481, 487, 530, 554, 615, 630, 651, 681, 721, 778, 804, 817, 829, 841, 850, 857, 873, 887, 910, 935, 946, 958, 960, 989, 992, 1010, 1020, 1035, 1037, 1042, 1070, 1079, 1080, 1102, 1119, 1129, 1146, 1160, 1166, 1191, 1198, 1207, 1225, 1234, 1245, 1254, 1265, 1274, 1278, 1302, 1305, 1311, 1328, 1333, 1340, 1353, 1359, 1365, 1375, 1390, 1397, 1403, 1407, 1417, 1435, 1485, 1489, 1490, 1497, 1499, 1503, 1504, 1511, 1519, 1526, 1577, 1622, 1654, 2963, 3009, 3013, 3017, 3022, 3040, 3043, 3050, 3052, 3057, 3058, 3063, 3069, 3084, 3094, 3097, 3102, 3111, 3170, 3172, 3193, 3425, 3498, 3574
Zero-point energy: 1010 kJ/mol
Entropy at 298.15 K (vibrations below 60 cm^-1 counted as 60): 542.1 J/(mol K)
Rotational constants (GHz): 0.593, 0.300, 0.239